# Enthalpies of isomers, computed (isolated molecules, 298.15 K)

## C7H7N5O2 (±0.03 eV)

{"isomer": "O=C(Nc1cc[nH]c1)Nc1cnon1", "relative_enthalpy_ev": 0.000}
{"isomer": "CNc1ccoc1C(=O)c1nnn[nH]1", "relative_enthalpy_ev": 0.138}
{"isomer": "COC(=O)c1cc(NN)nnc1C#N", "relative_enthalpy_ev": 0.293}

## C7H10O2 (±0.008 eV)

{"isomer": "O/C=C/[C@@H]1C[C@@H]1[C@@H]1CO1", "relative_enthalpy_ev": 0.000}
{"isomer": "O/C=C\\[C@@H]1C[C@@H]1[C@@H]1CO1", "relative_enthalpy_ev": 0.008}
{"isomer": "O/C=C/[C@@H]1C[C@H]1[C@H]1CO1", "relative_enthalpy_ev": 0.011}
{"isomer": "O/C=C/[C@@H]1C[C@@H]1[C@H]1CO1", "relative_enthalpy_ev": 0.043}

## C5H8FNO2 (±0.008 eV)

{"isomer": "CC(=O)O[C@@H]1C[N@@]1CF", "relative_enthalpy_ev": 0.000}
{"isomer": "CC(=O)O[C@@H]1C[N@]1CF", "relative_enthalpy_ev": 0.146}

## C10H10N2O4S (±0.03 eV)

{"isomer": "CS(=O)(=O)/N=C/C=C/c1ccc([N+](=O)[O-])cc1", "relative_enthalpy_ev": 0.000}
{"isomer": "CSCC(=O)O/N=C/c1ccc([N+](=O)[O-])cc1", "relative_enthalpy_ev": 0.543}

## C9H14FNO2 (±0.01 eV)

{"isomer": "CC(=O)[C@@H]1C[C@H](F)CC[C@H]1C(N)=O", "relative_enthalpy_ev": 0.000}
{"isomer": "CC(=O)[C@@H]1C[C@@H](F)CC[C@H]1C(N)=O", "relative_enthalpy_ev": 0.000}
{"isomer": "CC(=O)[C@@H]1C[C@@H](F)CC[C@@H]1C(N)=O", "relative_enthalpy_ev": 0.044}
{"isomer": "CC(=O)[C@@H]1C[C@H](F)CC[C@@H]1C(N)=O", "relative_enthalpy_ev": 0.089}

## C7H14O3S (±0.009 eV)

{"isomer": "C[S@@](=O)C[C@@H](O)[C@@H](O)C1CC1", "relative_enthalpy_ev": 0.000}
{"isomer": "C[S@@](=O)C[C@@H](O)[C@H](O)C1CC1", "relative_enthalpy_ev": 0.013}
{"isomer": "C[S@@](=O)C[C@H](O)[C@H](O)C1CC1", "relative_enthalpy_ev": 0.021}
{"isomer": "C[S@@](=O)C[C@H](O)[C@@H](O)C1CC1", "relative_enthalpy_ev": 0.036}

## C11H22O2S2 (±0.011 eV)

{"isomer": "CC(C)[C@@H]([C@@H]1CCCSCC1)S(C)(=O)=O", "relative_enthalpy_ev": 0.000}
{"isomer": "CC(C)[C@@H]([C@H]1CCCSCC1)S(C)(=O)=O", "relative_enthalpy_ev": 0.028}

## C9H15NO3 (±0.01 eV)

{"isomer": "C=C[C@@H](NC(C)=O)O/C=C/COC", "relative_enthalpy_ev": 0.000}
{"isomer": "C=C[C@@H](NC(C)=O)O/C=C\\COC", "relative_enthalpy_ev": 0.026}